# Computed deprotonation enthalpies (isolated molecules, 298.15 K, ±0.5 kcal/mol)

## CC(=O)Nc1cccc(S(=O)(=O)NCC#N)c1

ion formed: atom; deprotonation enthalpy (kcal/mol)
- CC(=O)Nc1cccc(S(=O)(=O)[N-]CC#N)c1: N; 327.9
- CC(=O)[N-]c1cccc(S(=O)(=O)NCC#N)c1: N; 331.8
- CC(=O)Nc1cccc(S(=O)(=O)N[CH-]C#N)c1: C; 344.1
- [CH2-]C(=O)Nc1cccc(S(=O)(=O)NCC#N)c1: C; 355.5

## COC(O)(Cc1cccs1)OC

- COC([O-])(Cc1cccs1)OC: O; 350.3

## Nc1cccc(CC=O)c1

- Nc1cccc([CH-]C=O)c1: C; 347.6
- [NH-]c1cccc(CC=O)c1: N; 360.2

## OCCC=NCB(O)O

- [O-]B(O)CN=CCCO: O; 350.6